Computed isomers (isolated molecules, 298.15 K, ±0.012 eV)

**C13H14ClFN4O3S**

isomer	ΔH relative to the lowest isomer listed (eV)
CC(=O)[C@H]1CCCSN(C(=O)C#C[C@@](F)(Cl)c2nnon2)[C@@H]1C	0.000
CC(=O)[C@H]1CCCSN(C(=O)C#C[C@](F)(Cl)c2nnon2)[C@@H]1C	0.010
CC(=O)[C@H]1CCCSN(C(=O)C#C[C@@](F)(Cl)c2nnon2)[C@H]1C	0.084
CC(=O)[C@H]1CCCSN(C(=O)C#C[C@](F)(Cl)c2nnon2)[C@H]1C	0.154

**C10H14N2O**

isomer	ΔH relative to the lowest isomer listed (eV)
NC/C=C/[C@H](O)c1ccc(N)cc1	0.000
NC/C=C\[C@H](O)c1ccc(N)cc1	0.001

**C14H22N2O3**

isomer	ΔH relative to the lowest isomer listed (eV)
CCOc1ncc(CO[C@H]2C[C@H]3CCCN[C@H]3C2)o1	0.000
CCOc1ncc(CO[C@H]2C[C@H]3CCCN[C@@H]3C2)o1	0.034
CCOc1ncc(CO[C@H]2C[C@@H]3CCCN[C@H]3C2)o1	0.047
CCOc1ncc(CO[C@H]2C[C@@H]3CCCN[C@@H]3C2)o1	0.179

**C15H16O**

isomer	ΔH relative to the lowest isomer listed (eV)
C#CC/C=C\OCC(=C)c1ccc(C)cc1	0.000
C#CC/C=C/OCC(=C)c1ccc(C)cc1	0.046